Computed forces (±0.009 eV/Å), one bond to hydrogen stretched or pressed. Atoms in the order of the SMILES, hydrogens last

molecule,bond,relaxed length (Å),length (Å),"force on H, away from its neighbour (eV/Å)",energy above the relaxed shape (eV)
CC(=O)[C@@H](O)OC(F)(F)F,C1–H12,1.09,1.00,3.75,0.15
CC(C)(C)/C=C\C=C\C(F)(F)F,C3–H17,1.09,1.41,-4.58,1.01
O=C1OC[C@@H](c2cccs2)[C@H]1Cc1ccccc1,C11–H25,1.10,1.01,3.58,0.14